Computed electron affinities of radicals (isolated molecules, 298.15 K, ±2 kJ/mol)

radical,anion,electron affinity (kJ/mol)
[CH2]S(=O)(=O)CNC(=O)C(N)C(F)(F)F,[CH2-]S(=O)(=O)CNC(=O)C(N)C(F)(F)F,254.9
CS(=O)(=O)[CH]NC(=O)C(N)C(F)(F)F,CS(=O)(=O)[CH-]NC(=O)C(N)C(F)(F)F,219.5
CS(=O)(=O)C[N]C(=O)C(N)C(F)(F)F,CS(=O)(=O)C[N-]C(=O)C(N)C(F)(F)F,392.9
CS(=O)(=O)CNC(=O)[C](N)C(F)(F)F,CS(=O)(=O)CNC(=O)[C-](N)C(F)(F)F,243.8
[CH2]S(=O)(=O)CNC(=O)C(N)C(N)=O,[CH2-]S(=O)(=O)CNC(=O)C(N)C(N)=O,264.4
CS(=O)(=O)[CH]NC(=O)C(N)C(N)=O,CS(=O)(=O)[CH-]NC(=O)C(N)C(N)=O,207.7
CS(=O)(=O)C[N]C(=O)C(N)C(N)=O,CS(=O)(=O)C[N-]C(=O)C(N)C(N)=O,392.9
CS(=O)(=O)CNC(=O)[C](N)C(N)=O,CS(=O)(=O)CNC(=O)[C-](N)C(N)=O,232.7
CS(=O)(=O)CNC(=O)C([NH])C(N)=O,CS(=O)(=O)CNC(=O)C([NH-])C(N)=O,232.1
CS(=O)(=O)CNC(=O)C(N)C([NH])=O,CS(=O)(=O)CNC(=O)C(N)C([NH-])=O,353.7
[CH2]S(=O)(=O)CNC(=O)C(N)C=O,[CH2-]S(=O)(=O)CNC(=O)C(N)C=O,249.4
CS(=O)(=O)[CH]NC(=O)C(N)C=O,CS(=O)(=O)[CH-]NC(=O)C(N)C=O,205.1
CS(=O)(=O)C[N]C(=O)C(N)C=O,CS(=O)(=O)C[N-]C(=O)C(N)C=O,386.9
CS(=O)(=O)CNC(=O)[C](N)C=O,CS(=O)(=O)CNC(=O)[C-](N)C=O,260.0